Calculated conformers (isolated molecules, atoms numbered as in the SMILES, hydrogens last, machine-learned potential, ±0.4 kJ/mol):

**C=Cn1cnc(C(=O)NCO)c1NC(=O)c1nn[nH]n1**

| conformer | shape | ΔE (kJ/mol) |
| --- | --- | --- |
| 1 | C1-C2-N3-C4 25°; N5-C6-C7-O8 175°; C6-C7-N9-C10 -177°; C7-N9-C10-O11 66°; N9-C10-O11-H28 -67°; hydrogen bond N13-H···O8 2.20 Å | 0.00 |
| 2 | C1-C2-N3-C4 23°; N5-C6-C7-O8 172°; C6-C7-N9-C10 175°; C7-N9-C10-O11 -64°; N9-C10-O11-H28 67°; hydrogen bond N13-H···O8 2.15 Å | 2.84 |
| 3 | C1-C2-N3-C4 -25°; N5-C6-C7-O8 -175°; C6-C7-N9-C10 178°; C7-N9-C10-O11 -65°; N9-C10-O11-H28 66°; hydrogen bond N13-H···O8 2.15 Å | 3.16 |
| 4 | C1-C2-N3-C4 -25°; N5-C6-C7-O8 177°; C6-C7-N9-C10 -8°; C7-N9-C10-O11 76°; N9-C10-O11-H28 -79°; hydrogen bond O11-H···N5 2.02 Å; hydrogen bond N13-H···O8 2.06 Å | 12.54 |

**C=Cn1cnc([C@H](CCO)Cc2ccccn2)n1**

| conformer | shape | ΔE (kJ/mol) |
| --- | --- | --- |
| 1 | C1-C2-N3-C4 -179°; N5-C6-C7-C8 -26°; C6-C7-C8-C9 167°; C7-C8-C9-O10 63°; C8-C9-O10-H28 31°; hydrogen bond O10-H···N17 1.94 Å | 0.00 |
| 2 | C1-C2-N3-C4 -6°; N5-C6-C7-C8 -84°; C6-C7-C8-C9 47°; C7-C8-C9-O10 52°; C8-C9-O10-H28 -78°; hydrogen bond O10-H···N5 2.13 Å | 1.69 |
| 3 | C1-C2-N3-C4 180°; N5-C6-C7-C8 -64°; C6-C7-C8-C9 170°; C7-C8-C9-O10 -58°; C8-C9-O10-H28 73°; hydrogen bond O10-H···N17 2.02 Å | 4.61 |
| 4 | C1-C2-N3-C4 180°; N5-C6-C7-C8 21°; C6-C7-C8-C9 54°; C7-C8-C9-O10 -100°; C8-C9-O10-H28 48°; hydrogen bond O10-H···N5 1.96 Å | 8.74 |
| 5 | C1-C2-N3-C4 -1°; N5-C6-C7-C8 -96°; C6-C7-C8-C9 -40°; C7-C8-C9-O10 -55°; C8-C9-O10-H28 79°; hydrogen bond O10-H···N18 2.11 Å | 11.83 |

**C=Cn1cnc(NC(=O)c2ccsc2)n1**

| conformer | shape | ΔE (kJ/mol) |
| --- | --- | --- |
| 1 | C1-C2-N3-C4 180°; N5-C6-N7-C8 179°; C6-N7-C8-O9 0°; N7-C8-C10-C11 0° | 0.00 |
| 2 | C1-C2-N3-C4 179°; N5-C6-N7-C8 -178°; C6-N7-C8-O9 1°; N7-C8-C10-C11 -168° | 0.29 |
| 3 | C1-C2-N3-C4 -178°; N5-C6-N7-C8 180°; C6-N7-C8-O9 149°; N7-C8-C10-C11 -32° | 5.15 |
| 4 | C1-C2-N3-C4 -179°; N5-C6-N7-C8 -167°; C6-N7-C8-O9 147°; N7-C8-C10-C11 155° | 5.74 |
| 5 | C1-C2-N3-C4 -1°; N5-C6-N7-C8 -179°; C6-N7-C8-O9 -1°; N7-C8-C10-C11 -1° | 5.87 |

**C=Cn1cnc(O[C@H](NC)C(=O)c2ccc(C=O)nc2)c1Cl**

| conformer | shape | ΔE (kJ/mol) |
| --- | --- | --- |
| 1 | C1-C2-N3-C4 22°; N5-C6-O7-C8 -1°; C6-O7-C8-N9 -177°; O7-C8-N9-C10 64°; O7-C8-C11-O12 45° | 0.00 |
| 2 | C1-C2-N3-C4 22°; N5-C6-O7-C8 9°; C6-O7-C8-N9 -174°; O7-C8-N9-C10 -57°; O7-C8-C11-O12 19° | 2.41 |
| 3 | C1-C2-N3-C4 -177°; N5-C6-O7-C8 3°; C6-O7-C8-N9 -176°; O7-C8-N9-C10 63°; O7-C8-C11-O12 28° | 4.24 |
| 4 | C1-C2-N3-C4 1°; N5-C6-O7-C8 -18°; C6-O7-C8-N9 65°; O7-C8-N9-C10 57°; O7-C8-C11-O12 0°; hydrogen bond N9-H···N5 2.22 Å | 4.88 |
| 5 | C1-C2-N3-C4 178°; N5-C6-O7-C8 -2°; C6-O7-C8-N9 -69°; O7-C8-N9-C10 -53°; O7-C8-C11-O12 17° | 7.43 |

**C=Cn1cnc2c(N)nc(CO)cc21**

| conformer | shape | ΔE (kJ/mol) |
| --- | --- | --- |
| 1 | C1-C2-N3-C4 5°; C6-C7-N8-H19 -163°; N9-C10-C11-O12 -31°; C10-C11-O12-H23 29°; hydrogen bond O12-H···N9 2.07 Å | 0.00 |
| 2 | C1-C2-N3-C4 1°; C6-C7-N8-H19 -163°; N9-C10-C11-O12 -21°; C10-C11-O12-H23 20°; hydrogen bond O12-H···N9 2.01 Å | 0.15 |
| 3 | C1-C2-N3-C4 -169°; C6-C7-N8-H19 -18°; N9-C10-C11-O12 -31°; C10-C11-O12-H23 29°; hydrogen bond O12-H···N9 2.08 Å | 0.36 |
| 4 | C1-C2-N3-C4 168°; C6-C7-N8-H19 17°; N9-C10-C11-O12 -31°; C10-C11-O12-H23 27°; hydrogen bond O12-H···N9 2.07 Å | 0.46 |

**C=Cn1cnc2c1CCCCC2**

| conformer | shape | ΔE (kJ/mol) |
| --- | --- | --- |
| 1 | C1-C2-N3-C4 -27° | 0.00 |
| 2 | C1-C2-N3-C4 148° | 3.15 |
| 3 | C1-C2-N3-C4 -22° | 3.93 |
| 4 | C1-C2-N3-C4 -141° | 5.83 |
| 5 | C1-C2-N3-C4 145° | 16.24 |